Bond dissociation enthalpies (computed, gas phase, 298.15 K, from a machine-learned potential, ±3 kJ/mol)

**CSCCc1cccc(C2CC2)c1**

| bond | radicals formed | bond dissociation enthalpy (kJ/mol) |
| --- | --- | --- |
| C-C | [CH2]SC + [CH2]c1cccc(C2CC2)c1 | 295.2 |
| C-S | [CH3] (methyl radical) + [S]CCc1cccc(C2CC2)c1 | 309.6 |
| C-S | C[S] + [CH2]Cc1cccc(C2CC2)c1 | 310.1 |
| C-H | CSC[CH]c1cccc(C2CC2)c1 + [H] (hydrogen atom) | 366.4 |
| C-H | [CH2]SCCc1cccc(C2CC2)c1 + [H] (hydrogen atom) | 394.8 |
| C-H | CS[CH]Cc1cccc(C2CC2)c1 + [H] (hydrogen atom) | 396.3 |
| C-H | CSCCc1cccc([C]2CC2)c1 + [H] (hydrogen atom) | 410.7 |
| C-C | [CH2]CSC + [c]1cccc(C2CC2)c1 | 429.2 |
| C-H | CSCCc1cccc(C2[CH]C2)c1 + [H] (hydrogen atom) | 454.0 |
| C-H | CSCCc1[c]c(C2CC2)ccc1 + [H] (hydrogen atom) | 469.8 |
| C-H | CSCCc1c[c]cc(C2CC2)c1 + [H] (hydrogen atom) | 470.2 |
| C-H | CSCCc1cc[c]c(C2CC2)c1 + [H] (hydrogen atom) | 471.1 |
| C-H | CSCCc1[c]ccc(C2CC2)c1 + [H] (hydrogen atom) | 472.0 |
| C-C | CSCCc1c[c]ccc1 + [CH]1CC1 | 472.7 |

**CSCCc1cccc(Cc2ccccc2)c1**

| bond | radicals formed | bond dissociation enthalpy (kJ/mol) |
| --- | --- | --- |
| C-C | [CH2]SC + [CH2]c1cccc(Cc2ccccc2)c1 | 298.4 |
| C-S | [CH3] (methyl radical) + [S]CCc1cccc(Cc2ccccc2)c1 | 312.7 |
| C-S | C[S] + [CH2]Cc1cccc(Cc2ccccc2)c1 | 313.7 |
| C-H | CSCCc1cccc([CH]c2ccccc2)c1 + [H] (hydrogen atom) | 349.9 |
| C-H | CSC[CH]c1cccc(Cc2ccccc2)c1 + [H] (hydrogen atom) | 363.5 |
| C-C | [CH2]c1cccc(CCSC)c1 + [c]1ccccc1 (phenyl radical) | 384.0 |
| C-C | CSCCc1c[c]ccc1 + [CH2]c1ccccc1 (benzyl radical) | 384.6 |
| C-H | CS[CH]Cc1cccc(Cc2ccccc2)c1 + [H] (hydrogen atom) | 395.3 |
| C-H | [CH2]SCCc1cccc(Cc2ccccc2)c1 + [H] (hydrogen atom) | 395.5 |
| C-C | [CH2]CSC + [c]1cccc(Cc2ccccc2)c1 | 433.0 |
| C-H | CSCCc1c[c]cc(Cc2ccccc2)c1 + [H] (hydrogen atom) | 470.3 |
| C-H | CSCCc1cccc(Cc2c[c]ccc2)c1 + [H] (hydrogen atom) | 470.6 |
| C-H | CSCCc1cccc(Cc2[c]cccc2)c1 + [H] (hydrogen atom) | 470.8 |
| C-H | CSCCc1[c]c(Cc2ccccc2)ccc1 + [H] (hydrogen atom) | 471.3 |
| C-H | CSCCc1[c]ccc(Cc2ccccc2)c1 + [H] (hydrogen atom) | 471.5 |
| C-H | CSCCc1cccc(Cc2cc[c]cc2)c1 + [H] (hydrogen atom) | 472.2 |
| C-H | CSCCc1cc[c]c(Cc2ccccc2)c1 + [H] (hydrogen atom) | 472.7 |